Calculated conformers (isolated molecules, atoms numbered as in the SMILES, hydrogens last, machine-learned potential, ±0.1 kcal/mol):

C#C/C=C/C=N\c1ccc(N)cc1:

conformer,shape,energy above the lowest (kcal/mol)
1,C3-C4-C5-N6 -176°; C5-N6-C7-C8 -129°; C9-C10-N11-H20 -27°,0.00
2,C3-C4-C5-N6 -176°; C5-N6-C7-C8 54°; C9-C10-N11-H20 -157°,0.10
3,C3-C4-C5-N6 -180°; C5-N6-C7-C8 -92°; C9-C10-N11-H20 28°,0.74

C#C/C=C/C=N/c1ccccc1:

conformer,shape,energy above the lowest (kcal/mol)
1,C3-C4-C5-N6 180°; C5-N6-C7-C8 140°,0.00
2,C3-C4-C5-N6 -2°; C5-N6-C7-C8 -42°,2.20